## Tautomers, calculated (isolated molecules, 298.15 K, machine-learned potential, ±0.5 kcal/mol)

{"tautomer_a": "CSNC(=N)S", "tautomer_b": "CSNC(N)=S", "delta_h_a_to_b_kcal_per_mol": -13.0, "delta_g_a_to_b_kcal_per_mol": -12.9, "b_at_equilibrium": ">99"}
{"tautomer_a": "CSN=C(N)S", "tautomer_b": "CSNC(N)=S", "delta_h_a_to_b_kcal_per_mol": -10.0, "delta_g_a_to_b_kcal_per_mol": -9.9, "b_at_equilibrium": ">99"}
{"tautomer_a": "C[Si](C)(C)NC(S)=NC(=O)O", "tautomer_b": "C[Si](C)(C)NC(=S)NC(=O)O", "delta_h_a_to_b_kcal_per_mol": -11.4, "delta_g_a_to_b_kcal_per_mol": -11.1, "b_at_equilibrium": ">99"}
{"tautomer_a": "C[Si](C)(C)N=C(S)NC(=O)O", "tautomer_b": "C[Si](C)(C)NC(=S)NC(=O)O", "delta_h_a_to_b_kcal_per_mol": -14.3, "delta_g_a_to_b_kcal_per_mol": -13.6, "b_at_equilibrium": ">99"}
{"tautomer_a": "C[Si](C)(C)NC(=S)N=C(O)O", "tautomer_b": "C[Si](C)(C)NC(=S)NC(=O)O", "delta_h_a_to_b_kcal_per_mol": -11.6, "delta_g_a_to_b_kcal_per_mol": -12.0, "b_at_equilibrium": ">99"}
{"tautomer_a": "C[Si](C)(C)NC(S)=NC1CCC1", "tautomer_b": "C[Si](C)(C)NC(=S)NC1CCC1", "delta_h_a_to_b_kcal_per_mol": -10.6, "delta_g_a_to_b_kcal_per_mol": -10.2, "b_at_equilibrium": ">99"}
{"tautomer_a": "C[Si](C)(C)N=C(S)NC1CCC1", "tautomer_b": "C[Si](C)(C)NC(=S)NC1CCC1", "delta_h_a_to_b_kcal_per_mol": -13.2, "delta_g_a_to_b_kcal_per_mol": -12.9, "b_at_equilibrium": ">99"}
{"tautomer_a": "C[Si](C)(C)N=C(N)S", "tautomer_b": "C[Si](C)(C)NC(N)=S", "delta_h_a_to_b_kcal_per_mol": -13.3, "delta_g_a_to_b_kcal_per_mol": -13.1, "b_at_equilibrium": ">99"}
{"tautomer_a": "C[Si](C)(C)NC(=N)S", "tautomer_b": "C[Si](C)(C)NC(N)=S", "delta_h_a_to_b_kcal_per_mol": -10.6, "delta_g_a_to_b_kcal_per_mol": -10.1, "b_at_equilibrium": ">99"}